## Calculated bond dissociation enthalpies (isolated molecules, 298.15 K, machine-learned potential, ±2 kJ/mol)

### N#Cc1cc(S)nc(Cc2ccccc2)n1

bond: radicals formed | bond dissociation enthalpy (kJ/mol)
C-C: [C]#N + Sc1c[c]nc(Cc2ccccc2)n1 | 519
C-S: N#Cc1c[c]nc(Cc2ccccc2)n1 + sulfanyl radical, [SH] | 359
C-C: N#Cc1cc(S)n[c]n1 + benzyl radical, [CH2]c1ccccc1 | 384
C-C: [CH2]c1nc(S)cc(C#N)n1 + phenyl radical, [c]1ccccc1 | 392
C-H: N#Cc1[c]c(S)nc(Cc2ccccc2)n1 + hydrogen atom, [H] | 487
S-H: N#Cc1cc([S])nc(Cc2ccccc2)n1 + hydrogen atom, [H] | 376
C-H: N#Cc1cc(S)nc([CH]c2ccccc2)n1 + hydrogen atom, [H] | 344
C-H: N#Cc1cc(S)nc(Cc2[c]cccc2)n1 + hydrogen atom, [H] | 473
C-H: N#Cc1cc(S)nc(Cc2c[c]ccc2)n1 + hydrogen atom, [H] | 471
C-H: N#Cc1cc(S)nc(Cc2cc[c]cc2)n1 + hydrogen atom, [H] | 473

### NCC(O)CO

C-N: amino radical, [NH2] + [CH2]C(O)CO | 372
C-C: [CH2]N + O[CH]CO | 343
C-O: NC[CH]CO + hydroxyl radical, [OH] | 415
C-C: NC[CH]O + [CH2]O | 355
C-O: [CH2]C(O)CN + hydroxyl radical, [OH] | 406
N-H: [NH]CC(O)CO + hydrogen atom, [H] | 424
C-H: N[CH]C(O)CO + hydrogen atom, [H] | 393
C-H: NC[C](O)CO + hydrogen atom, [H] | 394
O-H: NCC([O])CO + hydrogen atom, [H] | 453
C-H: NCC(O)[CH]O + hydrogen atom, [H] | 399
O-H: NCC(O)C[O] + hydrogen atom, [H] | 445

### Oc1cccnc1Oc1ccccc1

C-O: hydroxyl radical, [OH] + [c]1cccnc1Oc1ccccc1 | 477
C-O: Oc1[c]nccc1 + phenoxy radical, [O]c1ccccc1 | 339
C-O: [O]c1ncccc1O + phenyl radical, [c]1ccccc1 | 323
O-H: [O]c1cccnc1Oc1ccccc1 + hydrogen atom, [H] | 369
C-H: Oc1[c]ccnc1Oc1ccccc1 + hydrogen atom, [H] | 480
C-H: Oc1c[c]cnc1Oc1ccccc1 + hydrogen atom, [H] | 478
C-H: Oc1cc[c]nc1Oc1ccccc1 + hydrogen atom, [H] | 459
C-H: Oc1cccnc1Oc1[c]cccc1 + hydrogen atom, [H] | 475
C-H: Oc1cccnc1Oc1c[c]ccc1 + hydrogen atom, [H] | 472
C-H: Oc1cccnc1Oc1cc[c]cc1 + hydrogen atom, [H] | 474

### N#Cn1cccc1

C-N: [C]#N + C1=C[N]C=C1 | 425
C-H: N#Cn1[c]ccc1 + hydrogen atom, [H] | 510
C-H: N#Cn1c[c]cc1 + hydrogen atom, [H] | 502

### OCCN=CCC(F)(F)F

C-O: hydroxyl radical, [OH] + [CH2]CN=CCC(F)(F)F | 402
C-C: [CH2]O + [CH2]N=CCC(F)(F)F | 320
C-N: [CH2]CO + [N]=CCC(F)(F)F | 328
C-C: [CH]=NCCO + [CH2]C(F)(F)F | 386
C-C: [CH2]C=NCCO + F[C](F)F | 369
C-F: OCCN=CC[C](F)F + fluorine atom, [F] | 534
O-H: [O]CCN=CCC(F)(F)F + hydrogen atom, [H] | 444
C-H: O[CH]CN=CCC(F)(F)F + hydrogen atom, [H] | 398
C-H: OC[CH]N=CCC(F)(F)F + hydrogen atom, [H] | 361
C-H: OCCN=[C]CC(F)(F)F + hydrogen atom, [H] | 412
C-H: OCCN=C[CH]C(F)(F)F + hydrogen atom, [H] | 387

### CN(CC(F)(F)F)C(=O)CCl

C-N: methyl radical, [CH3] + O=C(CCl)[N]CC(F)(F)F | 378
C-N: C[N]C(=O)CCl + [CH2]C(F)(F)F | 377
C-C: [CH2]N(C)C(=O)CCl + F[C](F)F | 381
C-F: CN(C[C](F)F)C(=O)CCl + fluorine atom, [F] | 532
C-N: C[N]CC(F)(F)F + O=[C]CCl | 377
C-C: CN([C]=O)CC(F)(F)F + [CH2]Cl | 343
C-Cl: [CH2]C(=O)N(C)CC(F)(F)F + chlorine atom, [Cl] | 326
C-H: [CH2]N(CC(F)(F)F)C(=O)CCl + hydrogen atom, [H] | 394
C-H: CN([CH]C(F)(F)F)C(=O)CCl + hydrogen atom, [H] | 400
C-H: CN(CC(F)(F)F)C(=O)[CH]Cl + hydrogen atom, [H] | 391

### CC(C)(C)CCCF

C-C: methyl radical, [CH3] + C[C](C)CCCF | 364
C-C: tert-butyl radical, C[C](C)C + [CH2]CCF | 360
C-C: [CH2]C(C)(C)C + [CH2]CF | 376
C-C: [CH2]CC(C)(C)C + [CH2]F | 382
C-F: [CH2]CCC(C)(C)C + fluorine atom, [F] | 474
C-H: [CH2]C(C)(C)CCCF + hydrogen atom, [H] | 427
C-H: CC(C)(C)[CH]CCF + hydrogen atom, [H] | 416
C-H: CC(C)(C)C[CH]CF + hydrogen atom, [H] | 415
C-H: CC(C)(C)CC[CH]F + hydrogen atom, [H] | 417

### FC=CC=NCc1ccccc1

C-F: fluorine atom, [F] + [CH]=CC=NCc1ccccc1 | 522
C-C: [CH]=CF + [CH]=NCc1ccccc1 | 451
C-N: [N]=CC=CF + benzyl radical, [CH2]c1ccccc1 | 268
C-C: [CH2]N=CC=CF + phenyl radical, [c]1ccccc1 | 354
C-H: F[C]=CC=NCc1ccccc1 + hydrogen atom, [H] | 472
C-H: FC=[C]C=NCc1ccccc1 + hydrogen atom, [H] | 461
C-H: FC=C[C]=NCc1ccccc1 + hydrogen atom, [H] | 409
C-H: FC=CC=N[CH]c1ccccc1 + hydrogen atom, [H] | 311
C-H: FC=CC=NCc1[c]cccc1 + hydrogen atom, [H] | 471
C-H: FC=CC=NCc1c[c]ccc1 + hydrogen atom, [H] | 471
C-H: FC=CC=NCc1cc[c]cc1 + hydrogen atom, [H] | 472